**Vibrations, calculated (isolated molecules, harmonic)**

**C#CC/C=C\O[C@H](C=C)CC(C)=O, C11H14O2**

Vibrational wavenumbers, cm⁻¹: 14, 23, 32, 55, 72, 100, 136, 165, 169, 174, 254, 282, 318, 322, 375, 399, 440, 510, 562, 569, 612, 644, 649, 653, 688, 752, 824, 864, 928, 935, 945, 955, 961, 988, 1002, 1017, 1046, 1052, 1101, 1132, 1166, 1203, 1236, 1261, 1282, 1294, 1319, 1325, 1375, 1388, 1396, 1439, 1453, 1468, 1477, 1480, 1483, 1694, 1727, 1776, 2175, 3016, 3040, 3040, 3062, 3096, 3110, 3120, 3151, 3162, 3165, 3167, 3210, 3250, 3464
Zero-point energy: 138.9 kcal/mol
Entropy at 298.15 K (vibrations below 60 cm^-1 counted as 60): 515.8 J/(mol K)
Rotational constants (GHz): 1.217, 0.415, 0.355

**C=C[C@H](N/C=C/B(O)O)C1CCC1, C9H16BNO2**

Vibrational wavenumbers, cm⁻¹: 33, 46, 69, 85, 88, 122, 142, 175, 180, 236, 282, 302, 374, 378, 401, 449, 474, 494, 516, 546, 633, 661, 672, 689, 769, 815, 862, 873, 905, 930, 939, 940, 966, 969, 1003, 1012, 1017, 1036, 1038, 1051, 1104, 1152, 1186, 1195, 1226, 1234, 1260, 1267, 1269, 1283, 1288, 1298, 1314, 1342, 1358, 1390, 1398, 1426, 1459, 1482, 1490, 1514, 1523, 1671, 1691, 2984, 3050, 3061, 3071, 3076, 3113, 3123, 3137, 3138, 3154, 3160, 3172, 3234, 3645, 3870, 3897
Zero-point energy: 155.6 kcal/mol
Entropy at 298.15 K (vibrations below 60 cm^-1 counted as 60): 501.5 J/(mol K)
Rotational constants (GHz): 1.400, 0.353, 0.320